Conformers (calculated, gas phase, atoms numbered as in the SMILES, hydrogens last, ±0.4 kJ/mol)

**CC(C)[C@@H](O)[C@@H](O)CN**

conformer  shape                                                                                                                                                        energy above the lowest (kJ/mol)
1          C1-C2-C4-O5 60°; C2-C4-O5-H18 171°; C2-C4-C6-O7 -176°; C4-C6-O7-H20 156°; C4-C6-C8-N9 -167°; hydrogen bond O5-H···O7 2.15 Å; hydrogen bond O7-H···N9 2.09 Å  0.0
2          C1-C2-C4-O5 62°; C2-C4-O5-H18 -59°; C2-C4-C6-O7 51°; C4-C6-O7-H20 159°; C4-C6-C8-N9 -173°; hydrogen bond O7-H···N9 2.13 Å                                    8.4
3          C1-C2-C4-O5 -37°; C2-C4-O5-H18 77°; C2-C4-C6-O7 179°; C4-C6-O7-H20 25°; C4-C6-C8-N9 -61°; hydrogen bond O5-H···N9 2.03 Å; hydrogen bond O7-H···O5 2.15 Å     8.6
4          C1-C2-C4-O5 -48°; C2-C4-O5-H18 178°; C2-C4-C6-O7 179°; C4-C6-O7-H20 156°; C4-C6-C8-N9 -164°; hydrogen bond O5-H···O7 2.17 Å; hydrogen bond O7-H···N9 2.04 Å  10.9
5          C1-C2-C4-O5 -177°; C2-C4-O5-H18 174°; C2-C4-C6-O7 -178°; C4-C6-O7-H20 178°; C4-C6-C8-N9 -173°; hydrogen bond O5-H···O7 2.18 Å                                16.5

**CC(C)[C@@H](O)[C@H](O)CN**

conformer  shape                                                                                                                                                       energy above the lowest (kJ/mol)
1          C1-C2-C4-O5 -179°; C2-C4-O5-H18 175°; C2-C4-C6-O7 -68°; C4-C6-O7-H20 -26°; C4-C6-C8-N9 62°; hydrogen bond O5-H···N9 1.94 Å; hydrogen bond O7-H···O5 2.15 Å  0.0
2          C1-C2-C4-O5 64°; C2-C4-O5-H18 -175°; C2-C4-C6-O7 -81°; C4-C6-O7-H20 -20°; C4-C6-C8-N9 61°; hydrogen bond O5-H···N9 2.04 Å; hydrogen bond O7-H···O5 2.07 Å   3.0
3          C1-C2-C4-O5 63°; C2-C4-O5-H18 89°; C2-C4-C6-O7 -81°; C4-C6-O7-H20 -153°; C4-C6-C8-N9 168°; hydrogen bond O5-H···O7 2.08 Å; hydrogen bond O7-H···N9 2.07 Å   5.5
4          C1-C2-C4-O5 58°; C2-C4-O5-H18 167°; C2-C4-C6-O7 -175°; C4-C6-O7-H20 -86°; C4-C6-C8-N9 68°; hydrogen bond O5-H···O7 2.15 Å; hydrogen bond O7-H···N9 2.17 Å   6.5
5          C1-C2-C4-O5 61°; C2-C4-O5-H18 79°; C2-C4-C6-O7 -80°; C4-C6-O7-H20 -103°; C4-C6-C8-N9 78°; hydrogen bond O5-H···O7 2.21 Å; hydrogen bond O7-H···N9 2.02 Å    8.3

**CC(C)[C@@H](O)[C@@H](O)CO**

conformer  shape                                                                                                                                                          energy above the lowest (kJ/mol)
1          C1-C2-C4-O5 -175°; C2-C4-O5-H18 -172°; C2-C4-C6-O7 -178°; C4-C6-O7-H20 104°; C4-C6-C8-O9 -71°; hydrogen bond O7-H···O9 2.17 Å; hydrogen bond O9-H···O5 2.07 Å  0.0
2          C1-C2-C4-O5 -177°; C2-C4-O5-H18 172°; C2-C4-C6-O7 -176°; C4-C6-O7-H20 165°; C4-C6-C8-O9 -172°; hydrogen bond O5-H···O7 2.16 Å; hydrogen bond O7-H···O9 2.15 Å  1.8
3          C1-C2-C4-O5 56°; C2-C4-O5-H18 69°; C2-C4-C6-O7 -176°; C4-C6-O7-H20 36°; C4-C6-C8-O9 -51°; hydrogen bond O5-H···O9 1.96 Å; hydrogen bond O7-H···O5 2.12 Å       4.0
4          C1-C2-C4-O5 61°; C2-C4-O5-H18 -72°; C2-C4-C6-O7 169°; C4-C6-O7-H20 87°; C4-C6-C8-O9 -74°; hydrogen bond O7-H···O9 2.21 Å; hydrogen bond O9-H···O5 1.98 Å       7.2
5          C1-C2-C4-O5 -62°; C2-C4-O5-H18 -58°; C2-C4-C6-O7 53°; C4-C6-O7-H20 166°; C4-C6-C8-O9 -176°; hydrogen bond O7-H···O9 2.18 Å                                     9.7

**CC(C)[C@@H](O)[C@H](O)CO**

conformer  shape                                                                                                                                                        energy above the lowest (kJ/mol)
1          C1-C2-C4-O5 -179°; C2-C4-O5-H18 177°; C2-C4-C6-O7 -68°; C4-C6-O7-H20 -24°; C4-C6-C8-O9 63°; hydrogen bond O5-H···O9 2.00 Å; hydrogen bond O7-H···O5 2.16 Å   0.0
2          C1-C2-C4-O5 -62°; C2-C4-O5-H18 -173°; C2-C4-C6-O7 -79°; C4-C6-O7-H20 -18°; C4-C6-C8-O9 61°; hydrogen bond O5-H···O9 2.10 Å; hydrogen bond O7-H···O5 2.08 Å   3.8
3          C1-C2-C4-O5 59°; C2-C4-O5-H18 171°; C2-C4-C6-O7 -180°; C4-C6-O7-H20 -173°; C4-C6-C8-O9 173°; hydrogen bond O5-H···O7 2.18 Å                                  6.0
4          C1-C2-C4-O5 -66°; C2-C4-O5-H18 56°; C2-C4-C6-O7 178°; C4-C6-O7-H20 37°; C4-C6-C8-O9 57°; hydrogen bond O7-H···O5 2.18 Å                                      6.3
5          C1-C2-C4-O5 59°; C2-C4-O5-H18 172°; C2-C4-C6-O7 -179°; C4-C6-O7-H20 -165°; C4-C6-C8-O9 170°; hydrogen bond O5-H···O7 2.19 Å; hydrogen bond O7-H···O9 2.21 Å  7.2

**CC(C)[C@@H](O)[C@@H](O)Cc1ccncc1**

conformer  shape                                                                                                                          energy above the lowest (kJ/mol)
1          C1-C2-C4-O5 -177°; C2-C4-O5-H23 175°; C2-C4-C6-O7 -178°; C4-C6-O7-H25 175°; C4-C6-C8-C9 -174°; hydrogen bond O5-H···O7 2.18 Å  0.0
2          C1-C2-C4-O5 62°; C2-C4-O5-H23 87°; C2-C4-C6-O7 -75°; C4-C6-O7-H25 -163°; C4-C6-C8-C9 173°; hydrogen bond O5-H···O7 2.15 Å      10.0
3          C1-C2-C4-O5 58°; C2-C4-O5-H23 179°; C2-C4-C6-O7 177°; C4-C6-O7-H25 175°; C4-C6-C8-C9 86°                                       10.7
4          C1-C2-C4-O5 -59°; C2-C4-O5-H23 -152°; C2-C4-C6-O7 -71°; C4-C6-O7-H25 -38°; C4-C6-C8-C9 63°; hydrogen bond O7-H···O5 2.18 Å     12.5
5          C1-C2-C4-O5 65°; C2-C4-O5-H23 -55°; C2-C4-C6-O7 -73°; C4-C6-O7-H25 -48°; C4-C6-C8-C9 165°; hydrogen bond O7-H···O5 2.18 Å      12.7